# Isomers of C11H14FNO (computed, gas phase, 298.15 K, ±1 kJ/mol)

isomer: ΔH relative to the lowest isomer listed (kJ/mol)
CN(C)/C=C\OCc1ccc(F)cc1: 3
CN(C)/C=C/OCc1ccc(F)cc1: 0